Conformers, calculated (isolated molecules, atoms numbered as in the SMILES, hydrogens last, ±0.1 kcal/mol)

**COC(=O)C/C=C\C(=O)CC1CC1**

conformer: shape, ΔE (kcal/mol)
1: C1-O2-C3-O4 0°; O2-C3-C5-C6 178°; C3-C5-C6-C7 -178°; C6-C7-C8-O9 -2°; C7-C8-C10-C11 175°, 0.00
2: C1-O2-C3-O4 0°; O2-C3-C5-C6 -179°; C3-C5-C6-C7 176°; C6-C7-C8-O9 5°; C7-C8-C10-C11 175°, 0.00
3: C1-O2-C3-O4 0°; O2-C3-C5-C6 177°; C3-C5-C6-C7 -173°; C6-C7-C8-O9 -6°; C7-C8-C10-C11 -70°, 0.21
4: C1-O2-C3-O4 0°; O2-C3-C5-C6 -174°; C3-C5-C6-C7 174°; C6-C7-C8-O9 5°; C7-C8-C10-C11 -78°, 0.41
5: C1-O2-C3-O4 -3°; O2-C3-C5-C6 -162°; C3-C5-C6-C7 65°; C6-C7-C8-O9 2°; C7-C8-C10-C11 176°, 0.90

**COC(=O)C/C=C/C(=O)CCO**

1: C1-O2-C3-O4 0°; O2-C3-C5-C6 -165°; C3-C5-C6-C7 135°; C6-C7-C8-O9 -179°; C7-C8-C10-C11 -175°; hydrogen bond O12-H···O9 2.14 Å, 0.00
2: C1-O2-C3-O4 -1°; O2-C3-C5-C6 168°; C3-C5-C6-C7 -132°; C6-C7-C8-O9 3°; C7-C8-C10-C11 176°; hydrogen bond O12-H···O9 2.14 Å, 0.87
3: C1-O2-C3-O4 -1°; O2-C3-C5-C6 167°; C3-C5-C6-C7 -131°; C6-C7-C8-O9 1°; C7-C8-C10-C11 -178°; hydrogen bond O12-H···O9 2.16 Å, 0.91
4: C1-O2-C3-O4 -1°; O2-C3-C5-C6 161°; C3-C5-C6-C7 -131°; C6-C7-C8-O9 3°; C7-C8-C10-C11 -178°; hydrogen bond O12-H···O9 2.16 Å, 0.92
5: C1-O2-C3-O4 1°; O2-C3-C5-C6 -161°; C3-C5-C6-C7 -1°; C6-C7-C8-O9 3°; C7-C8-C10-C11 176°; hydrogen bond O12-H···O9 2.15 Å, 1.35

**COC(=O)C/C=C/C(=O)CN(C)C**

1: C1-O2-C3-O4 0°; O2-C3-C5-C6 -171°; C3-C5-C6-C7 130°; C6-C7-C8-O9 178°; C7-C8-C10-N11 -61°, 0.00
2: C1-O2-C3-O4 1°; O2-C3-C5-C6 63°; C3-C5-C6-C7 116°; C6-C7-C8-O9 -5°; C7-C8-C10-N11 -39°, 0.20
3: C1-O2-C3-O4 0°; O2-C3-C5-C6 53°; C3-C5-C6-C7 120°; C6-C7-C8-O9 -2°; C7-C8-C10-N11 -42°, 0.21
4: C1-O2-C3-O4 0°; O2-C3-C5-C6 -170°; C3-C5-C6-C7 128°; C6-C7-C8-O9 -4°; C7-C8-C10-N11 42°, 0.32
5: C1-O2-C3-O4 2°; O2-C3-C5-C6 64°; C3-C5-C6-C7 119°; C6-C7-C8-O9 -176°; C7-C8-C10-N11 55°, 0.61

**COC(=O)C/C=C\C(=O)CNC(C)=O**

1: C1-O2-C3-O4 0°; O2-C3-C5-C6 179°; C3-C5-C6-C7 -178°; C6-C7-C8-O9 -2°; C7-C8-C10-N11 180°, 0.00
2: C1-O2-C3-O4 0°; O2-C3-C5-C6 -177°; C3-C5-C6-C7 176°; C6-C7-C8-O9 2°; C7-C8-C10-N11 -179°, 0.12
3: C1-O2-C3-O4 -1°; O2-C3-C5-C6 -167°; C3-C5-C6-C7 65°; C6-C7-C8-O9 3°; C7-C8-C10-N11 -180°, 1.00

**COC(=O)C/C=C/C(=O)COC(C)=O**

1: C1-O2-C3-O4 -1°; O2-C3-C5-C6 -179°; C3-C5-C6-C7 127°; C6-C7-C8-O9 -157°; C7-C8-C10-O11 28°, 0.00
2: C1-O2-C3-O4 -1°; O2-C3-C5-C6 163°; C3-C5-C6-C7 -133°; C6-C7-C8-O9 180°; C7-C8-C10-O11 179°, 0.09
3: C1-O2-C3-O4 0°; O2-C3-C5-C6 -175°; C3-C5-C6-C7 -124°; C6-C7-C8-O9 7°; C7-C8-C10-O11 -179°, 0.98
4: C1-O2-C3-O4 1°; O2-C3-C5-C6 90°; C3-C5-C6-C7 -118°; C6-C7-C8-O9 0°; C7-C8-C10-O11 179°, 1.32

**COC(=O)C/C=C\C(=O)COC(C)=O**

1: C1-O2-C3-O4 0°; O2-C3-C5-C6 -173°; C3-C5-C6-C7 174°; C6-C7-C8-O9 7°; C7-C8-C10-O11 179°, 0.00
2: C1-O2-C3-O4 0°; O2-C3-C5-C6 -177°; C3-C5-C6-C7 171°; C6-C7-C8-O9 8°; C7-C8-C10-O11 178°, 0.01
3: C1-O2-C3-O4 -3°; O2-C3-C5-C6 -171°; C3-C5-C6-C7 112°; C6-C7-C8-O9 57°; C7-C8-C10-O11 30°, 0.49
4: C1-O2-C3-O4 -3°; O2-C3-C5-C6 -165°; C3-C5-C6-C7 66°; C6-C7-C8-O9 0°; C7-C8-C10-O11 -179°, 0.94
5: C1-O2-C3-O4 0°; O2-C3-C5-C6 -176°; C3-C5-C6-C7 177°; C6-C7-C8-O9 4°; C7-C8-C10-O11 22°, 1.73